**Isomers of C9H11BrN2O2 (calculated, gas phase, 298.15 K, ±0.2 kcal/mol)**

isomer: relative enthalpy (kcal/mol)
COc1cc(CN)cc(Br)c1/C=N/O: 0.0
COc1cc(CN)cc(Br)c1/C=N\O: 0.4